Geometry and vibrations of O=C(OCc1ccccc1)OCC(F)(F)F, C10H9F3O3, calculated (isolated molecules, Å, at the energy minimum)

Vibrational wavenumbers, cm⁻¹: 21, 28, 36, 50, 62, 96, 160, 203, 245, 283, 297, 360, 374, 410, 419, 482, 531, 536, 582, 628, 632, 679, 701, 709, 771, 798, 839, 856, 861, 907, 942, 991, 998, 1006, 1010, 1020, 1031, 1051, 1110, 1170, 1175, 1200, 1210, 1228, 1246, 1281, 1297, 1336, 1342, 1355, 1369, 1414, 1447, 1486, 1491, 1500, 1535, 1636, 1656, 1812, 3094, 3106, 3156, 3174, 3175, 3185, 3194, 3202, 3210
Zero-point energy: 480.9 kJ/mol
Entropy at 298.15 K (vibrations below 60 cm^-1 counted as 60): 505.2 J/(mol K)
Rotational constants (GHz): 1.545, 0.206, 0.201

25
O=C(OCc1ccccc1)OCC(F)(F)F
O 1.3456 -1.7278 -1.0640
C -0.7948 2.5252 2.9761
H 1.8249 -3.5604 -0.3451
H 1.3764 2.9408 0.4075
C 0.9492 -3.7594 -2.2671
O -0.8364 -1.1884 -0.7652
H -1.1435 1.0563 -1.5825
C -0.4342 1.7927 0.3091
H 1.0595 3.5896 2.7701
C 1.0221 -3.0966 -0.9098
H -2.6065 1.3780 2.8796
O 0.7672 0.3361 -1.2294
C -1.5541 1.3545 1.0119
H 0.0672 -3.2215 -0.4073
C 0.3004 -0.8810 -0.9970
C -0.2194 1.3912 -1.1187
F 0.0472 -3.1770 -3.0551
H -2.2723 0.7146 0.5184
F 2.1212 -3.7234 -2.9013
F 0.6051 -5.0421 -2.1166
C 0.5044 2.6003 0.9511
H 0.2124 2.2038 -1.6952
C 0.3277 2.9636 2.2799
C -1.7353 1.7224 2.3410
H -0.9338 2.8086 4.0097